**Calculated bonds broken and formed (gas phase, 298.15 K, bond dissociation enthalpies in kJ/mol, ±2 kJ/mol)**

CC(C)(C)BCC=O + hydrogen fluoride, F → CC(C)(C)F + BCC=O; broken C-B in CC(C)(C)BCC=O 404, F-H in hydrogen fluoride, F 570; formed C-F in CC(C)(C)F 489, B-H in BCC=O 438; ΔH 974 - 927 = 47 kJ/mol